Enthalpies of homolysis, calculated (isolated molecules, 298.15 K, ±0.5 kcal/mol)

CC(=O)c1sncc1N:

bond: radicals formed | enthalpy of homolysis (kcal/mol)
C-C: methyl radical, [CH3] + Nc1cnsc1[C]=O | 88.0
N-H: CC(=O)c1sncc1[NH] + hydrogen atom, [H] | 92.9
C-H: [CH2]C(=O)c1sncc1N + hydrogen atom, [H] | 96.6
C-C: acetyl radical, C[C]=O + Nc1[c]snc1 | 107.8
C-N: CC(=O)c1[c]cns1 + amino radical, [NH2] | 110.5
C-H: CC(=O)c1sn[c]c1N + hydrogen atom, [H] | 110.8

Nc1nc(C=O)c(F)o1:

N-H: [NH]c1nc(C=O)c(F)o1 + hydrogen atom, [H] | 88.4
C-H: Nc1nc([C]=O)c(F)o1 + hydrogen atom, [H] | 91.2
C-C: Nc1n[c]c(F)o1 + formyl radical, [CH]=O | 106.1
C-N: amino radical, [NH2] + O=Cc1n[c]oc1F | 116.0
C-F: Nc1nc(C=O)[c]o1 + fluorine atom, [F] | 130.0

CN(C)c1cccc(C(F)(F)F)c1:

C-N: methyl radical, [CH3] + C[N]c1cccc(C(F)(F)F)c1 | 71.1
C-H: [CH2]N(C)c1cccc(C(F)(F)F)c1 + hydrogen atom, [H] | 90.4
C-N: C[N]C + FC(F)(F)c1c[c]ccc1 | 95.7
C-C: CN(C)c1c[c]ccc1 + F[C](F)F | 110.8
C-H: CN(C)c1[c]ccc(C(F)(F)F)c1 + hydrogen atom, [H] | 111.5
C-H: CN(C)c1[c]c(C(F)(F)F)ccc1 + hydrogen atom, [H] | 112.6
C-H: CN(C)c1c[c]cc(C(F)(F)F)c1 + hydrogen atom, [H] | 112.8
C-H: CN(C)c1cc[c]c(C(F)(F)F)c1 + hydrogen atom, [H] | 115.2
C-F: CN(C)c1cccc([C](F)F)c1 + fluorine atom, [F] | 119.9

CC(=O)SCC#N:

C-S: CC(=O)[S] + [CH2]C#N | 66.8
C-S: acetyl radical, C[C]=O + N#CC[S] | 76.0
C-C: methyl radical, [CH3] + N#CCS[C]=O | 85.6
C-H: CC(=O)S[CH]C#N + hydrogen atom, [H] | 87.4
C-H: [CH2]C(=O)SCC#N + hydrogen atom, [H] | 97.4
C-C: [CH2]SC(C)=O + [C]#N | 110.8

NC(=O)C1CCC(C(F)(F)F)CC1:

C-C: N[C]=O + FC(F)(F)C1CC[CH]CC1 | 86.4
C-H: NC(=O)[C]1CCC(C(F)(F)F)CC1 + hydrogen atom, [H] | 93.1
C-N: amino radical, [NH2] + O=[C]C1CCC(C(F)(F)F)CC1 | 98.8
C-H: NC(=O)C1[CH]CC(C(F)(F)F)CC1 + hydrogen atom, [H] | 99.4
C-H: NC(=O)C1C[CH]C(C(F)(F)F)CC1 + hydrogen atom, [H] | 99.8
C-H: NC(=O)C1CC[C](C(F)(F)F)CC1 + hydrogen atom, [H] | 100.0
C-C: NC(=O)C1CC[CH]CC1 + F[C](F)F | 101.2
N-H: [NH]C(=O)C1CCC(C(F)(F)F)CC1 + hydrogen atom, [H] | 112.0
C-F: NC(=O)C1CCC([C](F)F)CC1 + fluorine atom, [F] | 127.9

C=CC=C(C(N)=O)C(=O)Cl:

C-Cl: C=CC=C([C]=O)C(N)=O + chlorine atom, [Cl] | 80.2
C-N: C=CC=C([C]=O)C(=O)Cl + amino radical, [NH2] | 90.0
C-C: C=CC=[C]C(N)=O + O=[C]Cl | 96.3
C-H: C=[C]C=C(C(N)=O)C(=O)Cl + hydrogen atom, [H] | 98.1
C-C: C=CC=[C]C(=O)Cl + N[C]=O | 98.5
C-H: C=C[C]=C(C(N)=O)C(=O)Cl + hydrogen atom, [H] | 102.2
C-H: [CH]=CC=C(C(N)=O)C(=O)Cl + hydrogen atom, [H] | 111.8
N-H: C=CC=C(C([NH])=O)C(=O)Cl + hydrogen atom, [H] | 114.3
C-C: vinyl radical, [CH]=C + [CH]=C(C(N)=O)C(=O)Cl | 117.5